Distorted molecules: computed positions (Å), displacements from the relaxed shape (Å), forces (kJ/mol/Å, ±0.9) and work on the way back, half of force times distance (kJ/mol); atoms in the order of the SMILES, hydrogens last

**C[S@](=O)CSC[Si](C)(C)C**

26
positions, displacements, forces, work
C 2.331 2.881 -0.399 -0.012 -0.008 -0.020 -15.5 79.4 52.6 0.8
S 1.915 2.066 -1.915 0.019 0.018 -0.019 -231.1 -49.8 14.1 2.8
O 0.375 2.029 -1.957 -0.038 0.022 -0.030 216.2 1.9 -1.1 4.1
C 2.479 0.399 -1.413 -0.005 0.011 -0.001 10.4 -49.7 50.7 0.3
S 1.650 -0.360 0.041 -0.017 -0.024 0.032 20.1 43.1 -75.9 1.9
C 0.107 -0.942 -0.746 -0.019 -0.017 -0.014 53.8 54.0 64.0 1.4
Si -1.224 -0.969 0.567 0.018 0.033 0.003 -48.4 -128.8 -16.6 2.6
C -2.743 -1.736 -0.231 0.008 -0.012 0.033 41.8 0.5 -229.4 3.6
C -0.667 -2.094 1.966 0.032 -0.004 -0.014 -216.3 -63.1 13.3 3.4
C -1.602 0.722 1.156 -0.019 -0.008 -0.003 77.6 110.6 8.7 1.2
H 1.859 2.403 0.469 0.013 0.015 0.020 0.9 -4.5 -39.2 0.4
H 1.969 3.923 -0.483 -0.020 0.012 -0.003 20.7 -53.8 -2.4 0.5
H 3.411 2.876 -0.287 -0.015 0.000 -0.024 13.0 5.0 -0.7 0.1
H 3.553 0.440 -1.185 0.002 -0.040 0.021 -25.4 18.4 -9.1 0.5
H 2.346 -0.256 -2.275 0.001 -0.015 0.016 -8.2 10.6 1.9 0.1
H -0.156 -0.185 -1.472 0.025 0.015 0.014 -10.4 4.5 -33.6 0.3
H 0.326 -1.900 -1.188 0.030 -0.005 0.015 -17.5 -32.8 -28.5 0.4
H -3.106 -1.110 -1.109 -0.027 -0.011 -0.013 58.3 -50.3 85.3 1.1
H -3.586 -1.751 0.415 -0.007 0.047 -0.029 -66.9 -34.0 76.9 1.7
H -2.557 -2.758 -0.687 -0.003 -0.033 -0.036 -20.3 101.4 76.7 3.0
H -0.480 -3.125 1.608 0.004 -0.020 -0.033 1.8 52.8 18.5 0.8
H 0.182 -1.704 2.454 -0.018 -0.005 -0.003 112.2 29.9 60.1 1.2
H -1.503 -2.158 2.744 -0.024 -0.006 0.003 101.8 5.4 -94.2 1.4
H -2.489 0.762 1.784 -0.016 0.002 -0.005 -7.5 -2.9 -0.7 -0.1
H -0.736 1.086 1.768 0.008 -0.027 0.027 -68.8 -12.5 -49.3 0.8
H -1.728 1.412 0.292 0.006 0.008 -0.023 7.9 -35.5 57.8 0.8

Sum of the work: 35.0 kJ/mol. Energy above the relaxed shape: 36.1 kJ/mol

**C=CO[C@H](/C=C/CF)[N+](=O)[O-]**

19
positions, displacements, forces, work
C -1.897 -1.094 -2.427 -0.012 -0.121 -0.029 129.0 163.5 101.3 12.1
C -0.911 -0.205 -2.237 -0.076 -0.046 0.097 324.9 253.2 -508.2 42.8
O -0.076 0.198 -1.244 0.028 0.025 -0.021 -274.0 -185.4 317.1 9.5
C -0.610 -0.356 0.087 -0.072 -0.019 0.112 755.1 76.9 -364.5 48.3
C 0.122 0.370 1.183 -0.064 0.093 0.057 -609.1 -623.2 -327.5 18.8
C 1.070 1.092 1.031 -0.076 -0.091 0.057 739.9 736.9 -486.4 75.5
C 1.814 1.810 2.032 -0.065 0.009 -0.080 -135.7 -83.6 214.5 4.5
F 1.404 1.363 3.276 -0.030 0.055 -0.046 -18.0 -51.0 101.2 3.5
N -0.435 -1.905 0.048 -0.174 -0.051 0.007 1108.3 645.6 -882.3 116.0
O -0.955 -2.465 0.820 0.042 0.017 0.035 -626.8 -679.5 787.9 5.2
O 0.673 -2.290 -0.668 0.009 0.005 -0.063 -406.1 82.6 210.6 8.3
H -2.317 -1.473 -1.541 -0.023 0.034 0.014 -84.1 -102.6 51.0 0.4
H -2.291 -1.235 -3.403 0.059 -0.115 -0.044 -29.2 -9.1 -30.8 -0.3
H -0.309 0.442 -3.232 0.121 0.099 -0.034 -230.4 -221.0 246.8 29.1
H -1.553 -0.224 0.108 0.067 0.054 0.017 -652.3 92.4 20.0 19.2
H -0.206 0.039 2.029 -0.096 0.110 -0.077 -170.4 -134.3 527.4 19.5
H 1.406 1.423 -0.025 -0.026 -0.092 -0.009 -55.6 -84.9 153.8 -3.9
H 1.699 2.842 2.158 -0.039 -0.040 0.039 -29.2 166.1 -94.8 4.6
H 2.807 1.572 1.972 -0.140 -0.020 -0.065 263.5 -42.3 -36.9 16.8

Sum of the work: 429.8 kJ/mol. Energy above the relaxed shape: 446.0 kJ/mol